## Electron affinities of radicals (calculated, isolated molecules, 298.15 K, ±0.02 eV)

| radical | anion | electron affinity (eV) |
| --- | --- | --- |
| CCC(Cl)CC([O])=O | CCC(Cl)CC(=O)[O-] | 3.784 |